Computed tautomeric equilibria (isolated molecules, 298.15 K, ±0.016 to 0.04 eV)

| tautomer A | tautomer B | ΔH (A to B) (eV) | ΔG (A to B) (eV) |
| --- | --- | --- | --- |
| NCCC(=O)Cc1ccccc1 | NCCC(O)=Cc1ccccc1 | 0.221 | 0.256 |
| NCCC(=O)Cc1ccccc1 | NCC=C(O)Cc1ccccc1 | 0.304 | 0.321 |
| CC(=O)NCS(=O)(=O)NCO | CC(O)=NCS(=O)(=O)NCO | 0.472 | 0.505 |
| CC(=O)NCS(=O)(=O)NCO | C=C(O)NCS(=O)(=O)NCO | 1.129 | 1.166 |
| CN(c1ccc(NN)c2nc(C#N)[nH]c12)C1CCCSC1Cl | CN(c1ccc(NN)c2[nH]c(C#N)nc12)C1CCCSC1Cl | 0.175 | 0.158 |
| NC(=O)CNC(=O)NCF | N=C(O)CN=C(O)NCF | 1.326 | 1.306 |
| NC(=O)CNC(=O)NCF | N=C(O)CNC(O)=NCF | 1.108 | 1.138 |
| NC(=O)CNC(=O)NCF | N=C(O)CNC(=O)NCF | 0.582 | 0.570 |
| NC(=O)CNC(=O)NCF | NC(=O)CNC(O)=NCF | 0.640 | 0.647 |
| CN(C)C1COC(C(=O)N=[N+]=[N-])C1 | CN(C)C1COC(=C(O)N=[N+]=[N-])C1 | 0.677 | 0.659 |
| N#CCCC(CC=O)c1ccc(C(F)(F)F)cc1 | N#CCCC(C=CO)c1ccc(C(F)(F)F)cc1 | 0.340 | 0.353 |
| CC(Br)CCC(N)=O | CC(Br)CCC(=N)O | 0.581 | 0.587 |
| CC(Br)CCC(N)=O | CC(Br)CC=C(N)O | 1.001 | 1.026 |
| O=C(NCCl)NCC(F)(F)F | OC(=NCC(F)(F)F)NCCl | 0.691 | 0.710 |
| O=C(NCCl)NCC(F)(F)F | OC(=NCCl)NCC(F)(F)F | 0.616 | 0.624 |
| CCC#CCC(=O)OC | CCC#CC=C(O)OC | 0.753 | 0.780 |
| O=Cc1ccc(C2CC2)cc1C1CC1 | OC=c1ccc(=C2CC2)cc1C1CC1 | 1.533 | 1.516 |
| O=Cc1ccc(C2CC2)cc1C1CC1 | O=CC1C=CC(=C2CC2)C=C1C1CC1 | 1.626 | 1.585 |
| C#CCC(Cc1ccc(C)cc1)C(=O)O | C#CCC(Cc1ccc(C)cc1)=C(O)O | 1.097 | 1.072 |
| CSN1CCC(C(C)=O)C1 | CSN1CCC(=C(C)O)C1 | 0.403 | 0.413 |
| CSN1CCC(C(C)=O)C1 | C=C(O)C1CCN(SC)C1 | 0.434 | 0.475 |